**Computed torsional profiles (isolated molecules, the rest relaxed at each angle, atoms numbered as in the SMILES, hydrogens last, machine-learned potential, ±0.004 eV)**

**O=C1CC(=O)N(Cc2ccccc2)C(=O)N1**

| N6-C7-C8-C9 angle (degrees) | relative energy (eV) |
| --- | --- |
| 0 | 0.091 |
| 30 | 0.073 |
| 60 | 0.031 |
| 90 | 0.000 |
| 120 | 0.030 |
| 150 | 0.072 |
| 180 | 0.091 |
| 210 | 0.072 |
| 240 | 0.030 |
| 270 | 0.000 |
| 300 | 0.031 |
| 330 | 0.073 |

**O=C1C=C(S)C(=O)O1**

| C3-C4-S5-H10 angle (degrees) | relative energy (eV) |
| --- | --- |
| 0 | 0.096 |
| 30 | 0.157 |
| 60 | 0.278 |
| 90 | 0.315 |
| 120 | 0.222 |
| 150 | 0.076 |
| 180 | 0.000 |
| 210 | 0.076 |
| 240 | 0.222 |
| 270 | 0.315 |
| 300 | 0.278 |
| 330 | 0.157 |